Calculated reaction enthalpies from bond strengths (gas phase, 298.15 K, bond dissociation enthalpies in kJ/mol, from a machine-learned potential, ±3 kJ/mol)

Cc1ccc(-c2cc(Cl)on2)cc1 + hydrogen bromide (Br) → Clc1cc(Br)no1 + toluene (Cc1ccccc1)
Broken: C-C in Cc1ccc(-c2cc(Cl)on2)cc1 518.7, Br-H in hydrogen bromide (Br) 364.7
Formed: C-Br in Clc1cc(Br)no1 345.8, C-H in toluene (Cc1ccccc1) 472.4
ΔH = 883.4 - 818.2 = 65.2 kJ/mol

CC(=O)Oc1ncccc1C(C)(C)C + chlorine (ClCl) → hydrogen chloride (Cl) + CC(=O)Oc1ncc(Cl)cc1C(C)(C)C
Broken: H-C in CC(=O)Oc1ncccc1C(C)(C)C 476.4, Cl-Cl in chlorine (ClCl) 242.0
Formed: H-Cl in hydrogen chloride (Cl) 431.1, C-Cl in CC(=O)Oc1ncc(Cl)cc1C(C)(C)C 406.1
ΔH = 718.4 - 837.2 = -118.8 kJ/mol